**Calculated heats of reaction (gas phase, 298.15 K, from a machine-learned potential, ±3 kJ/mol)**

reaction: type; reaction enthalpy (kJ/mol); Gibbs energy of reaction (kJ/mol)
Nc1ccc(C2CC=CC(=O)C2)cc1 + CO = COC1(O)C=CCC(c2ccc(N)cc2)C1: addition of methanol to the carbonyl group; -24.0; 31.3
Nc1ccc(C2CC=CC(=O)C2)cc1 + O = Nc1ccc(C2CCC(O)C(=O)C2)cc1: addition of water to the C=C bond; -38.7; 10.4